Computed conformers (gas phase, atoms numbered as in the SMILES, hydrogens last, from a machine-learned potential, ±0.4 kJ/mol)

CO[C@H]1N[C@@H]([N+](=O)[O-])N[C@H](F)[C@H]1/C=C/c1cnns1:

conformer	shape	ΔE (kJ/mol)
1	C1-O2-C3-N4 70°; N4-C5-N6-O7 -36°; C10-C12-C13-C14 -116°; C13-C14-C15-C16 177°; O2 on C3 equatorial; N6 on C5 equatorial; F11 on C10 axial; C13 on C12 axial	0.0
2	C1-O2-C3-N4 64°; N4-C5-N6-O7 -88°; C10-C12-C13-C14 -113°; C13-C14-C15-C16 -180°	1.7
3	C1-O2-C3-N4 171°; N4-C5-N6-O7 -35°; C10-C12-C13-C14 -107°; C13-C14-C15-C16 -2°; O2 on C3 equatorial; N6 on C5 equatorial; F11 on C10 axial; C13 on C12 axial	3.7
4	C1-O2-C3-N4 70°; N4-C5-N6-O7 -109°; C10-C12-C13-C14 -116°; C13-C14-C15-C16 180°; O2 on C3 equatorial; N6 on C5 equatorial; F11 on C10 axial; C13 on C12 axial	9.3
5	C1-O2-C3-N4 -56°; N4-C5-N6-O7 150°; C10-C12-C13-C14 -105°; C13-C14-C15-C16 -8°; O2 on C3 equatorial; N6 on C5 equatorial; F11 on C10 axial; C13 on C12 axial	10.8

CN[C@]1(C(C)C)N[C@H](N(C)C)[C@@H]2C[C@@](F)(C(=O)OC)SC[C@@H]2N1:

conformer	shape	ΔE (kJ/mol)
1	C1-N2-C3-C4 174°; N2-C3-C4-C5 -69°; N7-C8-N9-C10 58°; C13-C14-C16-O17 -123°; C14-C16-O18-C19 -180°	0.0
2	C1-N2-C3-C4 -53°; N2-C3-C4-C5 157°; N7-C8-N9-C10 58°; C13-C14-C16-O17 -124°; C14-C16-O18-C19 -180°	6.6
3	C1-N2-C3-C4 -59°; N2-C3-C4-C5 -47°; N7-C8-N9-C10 -37°; C13-C14-C16-O17 5°; C14-C16-O18-C19 -179°	8.9
4	C1-N2-C3-C4 55°; N2-C3-C4-C5 56°; N7-C8-N9-C10 61°; C13-C14-C16-O17 11°; C14-C16-O18-C19 -179°	15.5
5	C1-N2-C3-C4 89°; N2-C3-C4-C5 66°; N7-C8-N9-C10 96°; C13-C14-C16-O17 -120°; C14-C16-O18-C19 178°; N2 on C3 equatorial; C4 on C3 axial; N9 on C8 equatorial; C13 on C12 axial; C21 on C22 equatorial; C8 on C12 equatorial; F15 on C14 equatorial; C16 on C14 axial; N23 on C22 axial	17.7

CN[C@]1(C(C)C)N[C@@H]2CS[C@](F)(C(=O)OC)C[C@H]2[C@@H](N(C)C)N1:

conformer	shape	ΔE (kJ/mol)
1	C1-N2-C3-C4 -180°; N2-C3-C4-C5 -177°; S10-C11-C13-O14 -84°; C11-C13-O15-C16 -176°; C18-C19-N20-C21 -161°	0.0
2	C1-N2-C3-C4 50°; N2-C3-C4-C5 60°; S10-C11-C13-O14 125°; C11-C13-O15-C16 -180°; C18-C19-N20-C21 175°	1.8
3	C1-N2-C3-C4 50°; N2-C3-C4-C5 60°; S10-C11-C13-O14 -28°; C11-C13-O15-C16 178°; C18-C19-N20-C21 -66°	2.9
4	C1-N2-C3-C4 -173°; N2-C3-C4-C5 -175°; S10-C11-C13-O14 -83°; C11-C13-O15-C16 -176°; C18-C19-N20-C21 -159°	4.9
5	C1-N2-C3-C4 -60°; N2-C3-C4-C5 -173°; S10-C11-C13-O14 -32°; C11-C13-O15-C16 178°; C18-C19-N20-C21 174°	7.0

CNc1cc(P(C)C)ccc1[C@H](O)c1nccc(C)c1C(C)=O:

conformer	shape	ΔE (kJ/mol)
1	C1-N2-C3-C4 12°; C4-C5-P6-C7 -135°; C10-C11-C12-O13 -120°; C11-C12-O13-H38 -143°; C11-C12-C14-N15 131°; hydrogen bond N2-H···O13 2.15 Å; hydrogen bond O13-H···N15 1.92 Å	0.0
2	C1-N2-C3-C4 11°; C4-C5-P6-C7 78°; C10-C11-C12-O13 -119°; C11-C12-O13-H38 -143°; C11-C12-C14-N15 131°; hydrogen bond N2-H···O13 2.15 Å; hydrogen bond O13-H···N15 1.92 Å	0.2
3	C1-N2-C3-C4 11°; C4-C5-P6-C7 -29°; C10-C11-C12-O13 -121°; C11-C12-O13-H38 -142°; C11-C12-C14-N15 131°; hydrogen bond N2-H···O13 2.14 Å; hydrogen bond O13-H···N15 1.92 Å	1.2
4	C1-N2-C3-C4 -9°; C4-C5-P6-C7 175°; C10-C11-C12-O13 117°; C11-C12-O13-H38 -97°; C11-C12-C14-N15 101°; hydrogen bond N2-H···O13 2.11 Å; hydrogen bond O13-H···N15 2.03 Å	10.1
5	C1-N2-C3-C4 14°; C4-C5-P6-C7 118°; C10-C11-C12-O13 64°; C11-C12-O13-H38 -130°; C11-C12-C14-N15 127°; hydrogen bond N2-H···O23 2.23 Å; hydrogen bond O13-H···N15 1.92 Å	11.2

C[Si](C)(C)[C@H]1CC[C@H]2CCCS[C@H]2SC1:

conformer	shape	ΔE (kJ/mol)
1	C1-Si2-C5-C6 168°; C7 on C8 equatorial; S14 on C13 axial	0.0
2	C1-Si2-C5-C6 51°; C7 on C8 axial; S14 on C13 equatorial	9.1
3	C1-Si2-C5-C6 -179°; C7 on C8 axial; S14 on C13 equatorial	11.7
4	C1-Si2-C5-C6 -74°	18.8
5	C1-Si2-C5-C6 -70°	22.7

C[Si](C)(C)[C@H]1CC[C@H]2CCCS[C@@H]2SC1:

conformer	shape	ΔE (kJ/mol)
1	C1-Si2-C5-C6 -59°; C7 on C8 equatorial; S14 on C13 equatorial	0.0
2	C1-Si2-C5-C6 -65°; C7 on C8 equatorial; S14 on C13 equatorial	5.5
3	C1-Si2-C5-C6 -59°	16.7
4	C1-Si2-C5-C6 48°	18.6